Geometry and vibrations, computed (gas phase, Å, at the energy minimum)

C#CC/C=C/O, C5H6O

12
C5H6O
C -1.0910 2.3533 -0.1058
C -0.8896 1.2872 0.4182
C -0.6417 -0.0064 1.0510
C 0.2807 -0.9083 0.2752
C 0.8318 -0.5879 -0.8929
O 1.6687 -1.3755 -1.6234
H -1.2729 3.2937 -0.5628
H -0.2298 0.1687 2.0474
H -1.6004 -0.5069 1.2042
H 0.4892 -1.8737 0.7232
H 0.6532 0.3607 -1.3762
H 1.8015 -2.2050 -1.1581

Vibrational wavenumbers, cm⁻¹: 130, 132, 248, 299, 325, 435, 444, 645, 653, 676, 787, 881, 958, 975, 1052, 1141, 1242, 1244, 1338, 1361, 1401, 1484, 1733, 2179, 3032, 3062, 3151, 3223, 3464, 3827
Zero-point energy: 59.4 kcal/mol
Entropy at 298.15 K (vibrations below 60 cm^-1 counted as 60): 334.6 J/(mol K)
Rotational constants (GHz): 8.156, 1.986, 1.613

C=C(CO/C=C/C1CC1)C(=O)O, C9H12O3

24
C9H12O3
C 1.1255 -3.1385 -1.1874
C 1.6390 -2.2054 -0.3846
C 1.0035 -0.8755 -0.1175
O -0.2065 -0.7933 -0.8363
C -0.8955 0.3695 -0.6971
C -0.5678 1.4282 0.0475
C -1.4188 2.6405 0.1207
C -2.9109 2.5580 -0.0274
C -2.3079 2.8582 1.3175
C 2.9147 -2.4048 0.3380
O 3.3950 -1.5789 1.0767
O 3.5024 -3.5933 0.1036
H 0.1916 -2.9629 -1.6979
H 1.6371 -4.0767 -1.3336
H 0.8203 -0.7583 0.9545
H 1.6814 -0.0709 -0.4169
H -1.7979 0.3460 -1.2910
H 0.3469 1.4384 0.6254
H -0.9641 3.5406 -0.2735
H -3.4101 3.3597 -0.5489
H -3.3541 1.5838 -0.1639
H -2.4025 3.8599 1.7073
H -2.3324 2.0699 2.0547
H 4.3110 -3.5943 0.6300

Vibrational wavenumbers, cm⁻¹: 39, 42, 70, 78, 109, 144, 177, 233, 294, 297, 358, 383, 429, 464, 534, 586, 604, 661, 663, 785, 818, 829, 840, 841, 857, 926, 964, 975, 981, 1025, 1039, 1051, 1057, 1082, 1125, 1140, 1151, 1204, 1233, 1242, 1265, 1267, 1324, 1362, 1390, 1411, 1448, 1456, 1471, 1506, 1515, 1690, 1708, 1788, 3019, 3057, 3144, 3146, 3154, 3176, 3182, 3208, 3233, 3246, 3276, 3782
Zero-point energy: 123.7 kcal/mol
Entropy at 298.15 K (vibrations below 60 cm^-1 counted as 60): 465.8 J/(mol K)
Rotational constants (GHz): 2.704, 0.327, 0.299